Conformers of CN(C)[C@@H]1O[C@@H]1c1ccc(F)cc1, computed (gas phase, atoms numbered as in the SMILES, hydrogens last, ±0.4 kJ/mol)

| conformer | shape | relative energy (kJ/mol) |
| --- | --- | --- |
| 1 | C1-N2-C4-O5 -81°; O5-C6-C7-C8 164° | 0.00 |
| 2 | C1-N2-C4-O5 50°; O5-C6-C7-C8 14° | 9.46 |
| 3 | C1-N2-C4-O5 171°; O5-C6-C7-C8 24° | 15.38 |